# Calculated conformers of O=C(N[C@H]1C[C@H]2CCO[C@H]2N1)c1cccnn1 (gas phase, atoms numbered as in the SMILES, hydrogens last, ±0.1 kcal/mol)

conformer: shape, energy above the lowest (kcal/mol)
1: O1-C2-N3-C4 5°; C2-N3-C4-C5 86°; O1-C2-C12-C13 6°; hydrogen bond N3-H···O9 2.24 Å, 0.00
2: O1-C2-N3-C4 1°; C2-N3-C4-C5 91°; O1-C2-C12-C13 -1°, 2.07
3: O1-C2-N3-C4 -3°; C2-N3-C4-C5 74°; O1-C2-C12-C13 1°, 2.62
4: O1-C2-N3-C4 -3°; C2-N3-C4-C5 72°; O1-C2-C12-C13 2°, 4.12
5: O1-C2-N3-C4 6°; C2-N3-C4-C5 -55°; O1-C2-C12-C13 0°, 4.81